Calculated bond dissociation enthalpy by substituent (isolated molecules, 298.15 K, from a machine-learned potential, ±0.5 kcal/mol)

{"substituent": "methyl", "molecule": "CCC(O)CO", "product": "CCC([O])CO + [H]", "bond_dissociation_enthalpy_kcal_per_mol": 106.0}
{"substituent": "isopropyl", "molecule": "CC(C)CC(O)CO", "product": "CC(C)CC([O])CO + [H]", "bond_dissociation_enthalpy_kcal_per_mol": 106.1}
{"substituent": "H", "molecule": "CC(O)CO", "product": "CC([O])CO + [H]", "bond_dissociation_enthalpy_kcal_per_mol": 106.2}
{"substituent": "silyl", "molecule": "OCC(O)C[SiH3]", "product": "[O]C(CO)C[SiH3] + [H]", "bond_dissociation_enthalpy_kcal_per_mol": 106.4}
{"substituent": "trimethylsilyl", "molecule": "C[Si](C)(C)CC(O)CO", "product": "C[Si](C)(C)CC([O])CO + [H]", "bond_dissociation_enthalpy_kcal_per_mol": 106.7}
{"substituent": "4-nitrophenyl", "molecule": "O=[N+]([O-])c1ccc(CC(O)CO)cc1", "product": "[O]C(CO)Cc1ccc([N+](=O)[O-])cc1 + [H]", "bond_dissociation_enthalpy_kcal_per_mol": 106.9}
{"substituent": "carboxymethyl", "molecule": "O=C(O)CCC(O)CO", "product": "[O]C(CO)CCC(=O)O + [H]", "bond_dissociation_enthalpy_kcal_per_mol": 107.0}
{"substituent": "propargyl", "molecule": "C#CCCC(O)CO", "product": "C#CCCC([O])CO + [H]", "bond_dissociation_enthalpy_kcal_per_mol": 107.2}
{"substituent": "4-methoxyphenyl", "molecule": "COc1ccc(CC(O)CO)cc1", "product": "COc1ccc(CC([O])CO)cc1 + [H]", "bond_dissociation_enthalpy_kcal_per_mol": 107.3}
{"substituent": "isopropenyl", "molecule": "C=C(C)CC(O)CO", "product": "C=C(C)CC([O])CO + [H]", "bond_dissociation_enthalpy_kcal_per_mol": 107.3}
{"substituent": "chloromethyl", "molecule": "OCC(O)CCCl", "product": "[O]C(CO)CCCl + [H]", "bond_dissociation_enthalpy_kcal_per_mol": 107.4}
{"substituent": "2-thienyl", "molecule": "OCC(O)Cc1cccs1", "product": "[O]C(CO)Cc1cccs1 + [H]", "bond_dissociation_enthalpy_kcal_per_mol": 107.4}
{"substituent": "hydroxy", "molecule": "glycerol (OCC(O)CO)", "product": "[O]C(CO)CO + [H]", "bond_dissociation_enthalpy_kcal_per_mol": 107.6}
{"substituent": "trifluoromethyl", "molecule": "OCC(O)CC(F)(F)F", "product": "[O]C(CO)CC(F)(F)F + [H]", "bond_dissociation_enthalpy_kcal_per_mol": 108.1}
{"substituent": "amino", "molecule": "NCC(O)CO", "product": "NCC([O])CO + [H]", "bond_dissociation_enthalpy_kcal_per_mol": 108.3}
{"substituent": "chloro", "molecule": "OCC(O)CCl", "product": "[O]C(CO)CCl + [H]", "bond_dissociation_enthalpy_kcal_per_mol": 108.4}
{"substituent": "methoxymethyl", "molecule": "COCCC(O)CO", "product": "COCCC([O])CO + [H]", "bond_dissociation_enthalpy_kcal_per_mol": 108.7}
{"substituent": "acetamido", "molecule": "CC(=O)NCC(O)CO", "product": "CC(=O)NCC([O])CO + [H]", "bond_dissociation_enthalpy_kcal_per_mol": 108.8}
{"substituent": "carboxy", "molecule": "O=C(O)CC(O)CO", "product": "[O]C(CO)CC(=O)O + [H]", "bond_dissociation_enthalpy_kcal_per_mol": 109.1}
{"substituent": "dihydroxyboryl", "molecule": "OCC(O)CB(O)O", "product": "[O]C(CO)CB(O)O + [H]", "bond_dissociation_enthalpy_kcal_per_mol": 109.4}

{"substituent": "tert-butyl", "molecule": "CN(CC(F)(F)F)C(=O)CC(C)(C)C", "product": "[CH2]N(CC(F)(F)F)C(=O)CC(C)(C)C + [H]", "bond_dissociation_enthalpy_kcal_per_mol": 93.1}
{"substituent": "H", "molecule": "CC(=O)N(C)CC(F)(F)F", "product": "[CH2]N(CC(F)(F)F)C(C)=O + [H]", "bond_dissociation_enthalpy_kcal_per_mol": 93.2}
{"substituent": "cyclopropyl", "molecule": "CN(CC(F)(F)F)C(=O)CC1CC1", "product": "[CH2]N(CC(F)(F)F)C(=O)CC1CC1 + [H]", "bond_dissociation_enthalpy_kcal_per_mol": 93.2}
{"substituent": "methyl", "molecule": "CCC(=O)N(C)CC(F)(F)F", "product": "[CH2]N(CC(F)(F)F)C(=O)CC + [H]", "bond_dissociation_enthalpy_kcal_per_mol": 93.2}
{"substituent": "isopropyl", "molecule": "CC(C)CC(=O)N(C)CC(F)(F)F", "product": "[CH2]N(CC(F)(F)F)C(=O)CC(C)C + [H]", "bond_dissociation_enthalpy_kcal_per_mol": 93.3}
{"substituent": "ethyl", "molecule": "CCCC(=O)N(C)CC(F)(F)F", "product": "[CH2]N(CC(F)(F)F)C(=O)CCC + [H]", "bond_dissociation_enthalpy_kcal_per_mol": 93.3}
{"substituent": "aminomethyl", "molecule": "CN(CC(F)(F)F)C(=O)CCN", "product": "[CH2]N(CC(F)(F)F)C(=O)CCN + [H]", "bond_dissociation_enthalpy_kcal_per_mol": 93.4}
{"substituent": "amino", "molecule": "CN(CC(F)(F)F)C(=O)CN", "product": "[CH2]N(CC(F)(F)F)C(=O)CN + [H]", "bond_dissociation_enthalpy_kcal_per_mol": 93.5}
{"substituent": "vinyl", "molecule": "C=CCC(=O)N(C)CC(F)(F)F", "product": "[CH2]N(CC(F)(F)F)C(=O)CC=C + [H]", "bond_dissociation_enthalpy_kcal_per_mol": 93.6}
{"substituent": "acetoxy", "molecule": "CC(=O)OCC(=O)N(C)CC(F)(F)F", "product": "[CH2]N(CC(F)(F)F)C(=O)COC(C)=O + [H]", "bond_dissociation_enthalpy_kcal_per_mol": 93.7}
{"substituent": "hydroxymethyl", "molecule": "CN(CC(F)(F)F)C(=O)CCO", "product": "[CH2]N(CC(F)(F)F)C(=O)CCO + [H]", "bond_dissociation_enthalpy_kcal_per_mol": 93.7}
{"substituent": "phenyl", "molecule": "CN(CC(F)(F)F)C(=O)Cc1ccccc1", "product": "[CH2]N(CC(F)(F)F)C(=O)Cc1ccccc1 + [H]", "bond_dissociation_enthalpy_kcal_per_mol": 93.9}
{"substituent": "4-pyridyl", "molecule": "CN(CC(F)(F)F)C(=O)Cc1ccncc1", "product": "[CH2]N(CC(F)(F)F)C(=O)Cc1ccncc1 + [H]", "bond_dissociation_enthalpy_kcal_per_mol": 93.9}
{"substituent": "dimethylphosphino", "molecule": "CN(CC(F)(F)F)C(=O)CP(C)C", "product": "[CH2]N(CC(F)(F)F)C(=O)CP(C)C + [H]", "bond_dissociation_enthalpy_kcal_per_mol": 93.9}
{"substituent": "isopropenyl", "molecule": "C=C(C)CC(=O)N(C)CC(F)(F)F", "product": "[CH2]N(CC(F)(F)F)C(=O)CC(=C)C + [H]", "bond_dissociation_enthalpy_kcal_per_mol": 93.9}
{"substituent": "formyl", "molecule": "CN(CC(F)(F)F)C(=O)CC=O", "product": "[CH2]N(CC(F)(F)F)C(=O)CC=O + [H]", "bond_dissociation_enthalpy_kcal_per_mol": 94.0}
{"substituent": "methoxycarbonyl", "molecule": "COC(=O)CC(=O)N(C)CC(F)(F)F", "product": "[CH2]N(CC(F)(F)F)C(=O)CC(=O)OC + [H]", "bond_dissociation_enthalpy_kcal_per_mol": 94.1}
{"substituent": "bromo", "molecule": "CN(CC(F)(F)F)C(=O)CBr", "product": "[CH2]N(CC(F)(F)F)C(=O)CBr + [H]", "bond_dissociation_enthalpy_kcal_per_mol": 94.1}
{"substituent": "benzyl", "molecule": "CN(CC(F)(F)F)C(=O)CCc1ccccc1", "product": "[CH2]N(CC(F)(F)F)C(=O)CCc1ccccc1 + [H]", "bond_dissociation_enthalpy_kcal_per_mol": 94.1}
{"substituent": "acetyl", "molecule": "CC(=O)CC(=O)N(C)CC(F)(F)F", "product": "[CH2]N(CC(F)(F)F)C(=O)CC(C)=O + [H]", "bond_dissociation_enthalpy_kcal_per_mol": 94.2}
{"substituent": "hydroxy", "molecule": "CN(CC(F)(F)F)C(=O)CO", "product": "[CH2]N(CC(F)(F)F)C(=O)CO + [H]", "bond_dissociation_enthalpy_kcal_per_mol": 94.2}
{"substituent": "chloro", "molecule": "CN(CC(F)(F)F)C(=O)CCl", "product": "[CH2]N(CC(F)(F)F)C(=O)CCl + [H]", "bond_dissociation_enthalpy_kcal_per_mol": 94.2}
{"substituent": "ethynyl", "molecule": "C#CCC(=O)N(C)CC(F)(F)F", "product": "C#CCC(=O)N([CH2])CC(F)(F)F + [H]", "bond_dissociation_enthalpy_kcal_per_mol": 94.2}
{"substituent": "mercapto", "molecule": "CN(CC(F)(F)F)C(=O)CS", "product": "[CH2]N(CC(F)(F)F)C(=O)CS + [H]", "bond_dissociation_enthalpy_kcal_per_mol": 94.3}
{"substituent": "methylthio", "molecule": "CSCC(=O)N(C)CC(F)(F)F", "product": "[CH2]N(CC(F)(F)F)C(=O)CSC + [H]", "bond_dissociation_enthalpy_kcal_per_mol": 94.4}
{"substituent": "trifluoromethyl", "molecule": "CN(CC(F)(F)F)C(=O)CC(F)(F)F", "product": "[CH2]N(CC(F)(F)F)C(=O)CC(F)(F)F + [H]", "bond_dissociation_enthalpy_kcal_per_mol": 94.4}
{"substituent": "cyano", "molecule": "CN(CC(F)(F)F)C(=O)CC#N", "product": "[CH2]N(CC(F)(F)F)C(=O)CC#N + [H]", "bond_dissociation_enthalpy_kcal_per_mol": 94.5}
{"substituent": "carboxy", "molecule": "CN(CC(F)(F)F)C(=O)CC(=O)O", "product": "[CH2]N(CC(F)(F)F)C(=O)CC(=O)O + [H]", "bond_dissociation_enthalpy_kcal_per_mol": 94.6}
{"substituent": "fluoro", "molecule": "CN(CC(F)(F)F)C(=O)CF", "product": "[CH2]N(CC(F)(F)F)C(=O)CF + [H]", "bond_dissociation_enthalpy_kcal_per_mol": 94.6}
{"substituent": "carbamoyl", "molecule": "CN(CC(F)(F)F)C(=O)CC(N)=O", "product": "[CH2]N(CC(F)(F)F)C(=O)CC(N)=O + [H]", "bond_dissociation_enthalpy_kcal_per_mol": 94.7}
{"substituent": "methylsulfonyl", "molecule": "CN(CC(F)(F)F)C(=O)CS(C)(=O)=O", "product": "[CH2]N(CC(F)(F)F)C(=O)CS(C)(=O)=O + [H]", "bond_dissociation_enthalpy_kcal_per_mol": 94.8}
{"substituent": "nitro", "molecule": "CN(CC(F)(F)F)C(=O)C[N+](=O)[O-]", "product": "[CH2]N(CC(F)(F)F)C(=O)C[N+](=O)[O-] + [H]", "bond_dissociation_enthalpy_kcal_per_mol": 95.2}
{"substituent": "methoxy", "molecule": "COCC(=O)N(C)CC(F)(F)F", "product": "[CH2]N(CC(F)(F)F)C(=O)COC + [H]", "bond_dissociation_enthalpy_kcal_per_mol": 95.5}
{"substituent": "acetamido", "molecule": "CC(=O)NCC(=O)N(C)CC(F)(F)F", "product": "[CH2]N(CC(F)(F)F)C(=O)CNC(C)=O + [H]", "bond_dissociation_enthalpy_kcal_per_mol": 95.8}
{"substituent": "dimethylamino", "molecule": "CN(C)CC(=O)N(C)CC(F)(F)F", "product": "[CH2]N(CC(F)(F)F)C(=O)CN(C)C + [H]", "bond_dissociation_enthalpy_kcal_per_mol": 95.9}

{"substituent": "benzyl", "molecule": "NC(Cc1ccccc1)C(=O)OCC(=O)O", "product": "NC(Cc1ccccc1)C(=O)O[CH]C(=O)O + [H]", "bond_dissociation_enthalpy_kcal_per_mol": 92.4}
{"substituent": "ethyl", "molecule": "CCC(N)C(=O)OCC(=O)O", "product": "CCC(N)C(=O)O[CH]C(=O)O + [H]", "bond_dissociation_enthalpy_kcal_per_mol": 92.6}
{"substituent": "tert-butyl", "molecule": "CC(C)(C)C(N)C(=O)OCC(=O)O", "product": "CC(C)(C)C(N)C(=O)O[CH]C(=O)O + [H]", "bond_dissociation_enthalpy_kcal_per_mol": 93.0}
{"substituent": "methyl", "molecule": "CC(N)C(=O)OCC(=O)O", "product": "CC(N)C(=O)O[CH]C(=O)O + [H]", "bond_dissociation_enthalpy_kcal_per_mol": 93.2}
{"substituent": "mercapto", "molecule": "NC(S)C(=O)OCC(=O)O", "product": "NC(S)C(=O)O[CH]C(=O)O + [H]", "bond_dissociation_enthalpy_kcal_per_mol": 93.2}
{"substituent": "acetoxy", "molecule": "CC(=O)OC(N)C(=O)OCC(=O)O", "product": "CC(=O)OC(N)C(=O)O[CH]C(=O)O + [H]", "bond_dissociation_enthalpy_kcal_per_mol": 93.3}
{"substituent": "phenyl", "molecule": "NC(C(=O)OCC(=O)O)c1ccccc1", "product": "NC(C(=O)O[CH]C(=O)O)c1ccccc1 + [H]", "bond_dissociation_enthalpy_kcal_per_mol": 93.4}
{"substituent": "amino", "molecule": "NC(N)C(=O)OCC(=O)O", "product": "NC(N)C(=O)O[CH]C(=O)O + [H]", "bond_dissociation_enthalpy_kcal_per_mol": 93.5}
{"substituent": "hydroxymethyl", "molecule": "NC(CO)C(=O)OCC(=O)O", "product": "NC(CO)C(=O)O[CH]C(=O)O + [H]", "bond_dissociation_enthalpy_kcal_per_mol": 93.7}
{"substituent": "ethynyl", "molecule": "C#CC(N)C(=O)OCC(=O)O", "product": "C#CC(N)C(=O)O[CH]C(=O)O + [H]", "bond_dissociation_enthalpy_kcal_per_mol": 93.8}
{"substituent": "bromo", "molecule": "NC(Br)C(=O)OCC(=O)O", "product": "NC(Br)C(=O)O[CH]C(=O)O + [H]", "bond_dissociation_enthalpy_kcal_per_mol": 93.8}
{"substituent": "fluoro", "molecule": "NC(F)C(=O)OCC(=O)O", "product": "NC(F)C(=O)O[CH]C(=O)O + [H]", "bond_dissociation_enthalpy_kcal_per_mol": 93.8}
{"substituent": "dimethylamino", "molecule": "CN(C)C(N)C(=O)OCC(=O)O", "product": "CN(C)C(N)C(=O)O[CH]C(=O)O + [H]", "bond_dissociation_enthalpy_kcal_per_mol": 93.9}
{"substituent": "cyclopropyl", "molecule": "NC(C(=O)OCC(=O)O)C1CC1", "product": "NC(C(=O)O[CH]C(=O)O)C1CC1 + [H]", "bond_dissociation_enthalpy_kcal_per_mol": 93.9}
{"substituent": "methylthio", "molecule": "CSC(N)C(=O)OCC(=O)O", "product": "CSC(N)C(=O)O[CH]C(=O)O + [H]", "bond_dissociation_enthalpy_kcal_per_mol": 93.9}
{"substituent": "chloro", "molecule": "NC(Cl)C(=O)OCC(=O)O", "product": "NC(Cl)C(=O)O[CH]C(=O)O + [H]", "bond_dissociation_enthalpy_kcal_per_mol": 94.1}
{"substituent": "acetyl", "molecule": "CC(=O)C(N)C(=O)OCC(=O)O", "product": "CC(=O)C(N)C(=O)O[CH]C(=O)O + [H]", "bond_dissociation_enthalpy_kcal_per_mol": 94.1}
{"substituent": "methoxy", "molecule": "COC(N)C(=O)OCC(=O)O", "product": "COC(N)C(=O)O[CH]C(=O)O + [H]", "bond_dissociation_enthalpy_kcal_per_mol": 94.1}
{"substituent": "hydroxy", "molecule": "NC(O)C(=O)OCC(=O)O", "product": "NC(O)C(=O)O[CH]C(=O)O + [H]", "bond_dissociation_enthalpy_kcal_per_mol": 94.3}
{"substituent": "isopropyl", "molecule": "CC(C)C(N)C(=O)OCC(=O)O", "product": "CC(C)C(N)C(=O)O[CH]C(=O)O + [H]", "bond_dissociation_enthalpy_kcal_per_mol": 94.4}
{"substituent": "trifluoromethyl", "molecule": "NC(C(=O)OCC(=O)O)C(F)(F)F", "product": "NC(C(=O)O[CH]C(=O)O)C(F)(F)F + [H]", "bond_dissociation_enthalpy_kcal_per_mol": 94.4}
{"substituent": "H", "molecule": "NCC(=O)OCC(=O)O", "product": "NCC(=O)O[CH]C(=O)O + [H]", "bond_dissociation_enthalpy_kcal_per_mol": 94.4}
{"substituent": "aminomethyl", "molecule": "NCC(N)C(=O)OCC(=O)O", "product": "NCC(N)C(=O)O[CH]C(=O)O + [H]", "bond_dissociation_enthalpy_kcal_per_mol": 94.5}
{"substituent": "vinyl", "molecule": "C=CC(N)C(=O)OCC(=O)O", "product": "C=CC(N)C(=O)O[CH]C(=O)O + [H]", "bond_dissociation_enthalpy_kcal_per_mol": 94.6}
{"substituent": "acetamido", "molecule": "CC(=O)NC(N)C(=O)OCC(=O)O", "product": "CC(=O)NC(N)C(=O)O[CH]C(=O)O + [H]", "bond_dissociation_enthalpy_kcal_per_mol": 94.8}
{"substituent": "methoxycarbonyl", "molecule": "COC(=O)C(N)C(=O)OCC(=O)O", "product": "COC(=O)C(N)C(=O)O[CH]C(=O)O + [H]", "bond_dissociation_enthalpy_kcal_per_mol": 94.9}
{"substituent": "cyano", "molecule": "N#CC(N)C(=O)OCC(=O)O", "product": "N#CC(N)C(=O)O[CH]C(=O)O + [H]", "bond_dissociation_enthalpy_kcal_per_mol": 95.3}
{"substituent": "nitro", "molecule": "NC(C(=O)OCC(=O)O)[N+](=O)[O-]", "product": "NC(C(=O)O[CH]C(=O)O)[N+](=O)[O-] + [H]", "bond_dissociation_enthalpy_kcal_per_mol": 95.8}
{"substituent": "formyl", "molecule": "NC(C=O)C(=O)OCC(=O)O", "product": "NC(C=O)C(=O)O[CH]C(=O)O + [H]", "bond_dissociation_enthalpy_kcal_per_mol": 96.0}
{"substituent": "carboxy", "molecule": "NC(C(=O)O)C(=O)OCC(=O)O", "product": "NC(C(=O)O)C(=O)O[CH]C(=O)O + [H]", "bond_dissociation_enthalpy_kcal_per_mol": 96.2}
{"substituent": "carbamoyl", "molecule": "NC(=O)C(N)C(=O)OCC(=O)O", "product": "NC(=O)C(N)C(=O)O[CH]C(=O)O + [H]", "bond_dissociation_enthalpy_kcal_per_mol": 96.7}
{"substituent": "methylsulfonyl", "molecule": "CS(=O)(=O)C(N)C(=O)OCC(=O)O", "product": "CS(=O)(=O)C(N)C(=O)O[CH]C(=O)O + [H]", "bond_dissociation_enthalpy_kcal_per_mol": 96.9}